Electron affinities of radicals, calculated (isolated molecules, 298.15 K, from a machine-learned potential, ±0.6 kcal/mol)

radical: anion; electron affinity (kcal/mol)
COC(=O)c1cc(C([NH])=O)ccn1: COC(=O)c1cc(C([NH-])=O)ccn1; 80.1